Calculated positions (Å), relaxed molecules. Atoms in the order of the SMILES, hydrogens last

OCC[C@@H](O)[C@@H](O)Cc1ccc(C(F)(F)F)cc1:

atom x y z
O1 3.156 2.366 -1.532
C2 2.700 1.012 -1.607
C3 1.221 1.019 -1.929
C4 0.382 1.677 -0.843
O5 0.616 3.081 -0.781
C6 -1.123 1.567 -1.065
O7 -1.492 2.239 -2.253
C8 -1.656 0.146 -1.176
C9 -1.345 -0.694 0.032
C10 -1.902 -0.380 1.273
C11 -1.600 -1.130 2.402
C12 -0.737 -2.215 2.298
C13 -0.363 -3.005 3.514
F14 -1.266 -2.889 4.490
F15 -0.235 -4.310 3.241
F16 0.814 -2.604 4.022
C17 -0.182 -2.550 1.069
C18 -0.487 -1.789 -0.053
H19 4.068 2.372 -1.240
H20 3.252 0.476 -2.382
H21 2.868 0.508 -0.651
H22 1.046 1.523 -2.879
H23 0.912 -0.022 -2.045
H24 0.622 1.216 0.124
H25 1.561 3.218 -0.910
H26 -1.591 2.055 -0.203
H27 -1.050 3.094 -2.214
H28 -2.735 0.219 -1.316
H29 -1.254 -0.318 -2.077
H30 -2.582 0.457 1.358
H31 -2.039 -0.879 3.357
H32 0.476 -3.403 0.987
H33 -0.060 -2.058 -1.010

Angles: O1–C2–C3 109°, C2–C3–C4 113°, C3–C4–O5 112°, C3–C4–C6 114°, O5–C4–C6 104°, C4–C6–O7 110°, C4–C6–C8 115°, O7–C6–C8 107°, C6–C8–C9 113°, C8–C9–C10 120°, C8–C9–C18 121°, C10–C9–C18 118°, C9–C10–C11 121°, C10–C11–C12 120°, C11–C12–C13 120°, C11–C12–C17 120°, C13–C12–C17 119°, C12–C13–F14 112°, C12–C13–F15 112°, C12–C13–F16 112°, F14–C13–F15 107°, F14–C13–F16 107°, F15–C13–F16 107°, C12–C17–C18 120°, C9–C18–C17 121°

C4 [C@@H]: H24, O5, C6 clockwise seen from C3
C6 [C@@H]: H26, O7, C8 clockwise seen from C4

C=C(C)C[C@@H](C#N)P(C)C:

atom x y z
C1 -2.873 0.663 0.969
C2 -2.006 -0.349 0.913
C3 -2.442 -1.770 0.710
C4 -0.527 -0.110 1.044
C5 0.239 -0.324 -0.276
C6 -0.171 0.646 -1.284
N7 -0.428 1.454 -2.074
P8 2.089 -0.280 0.015
C9 2.678 -0.378 -1.718
C10 2.333 1.514 0.309
H11 -2.540 1.682 1.110
H12 -3.937 0.495 0.865
H13 -2.100 -2.398 1.534
H14 -2.026 -2.189 -0.207
H15 -3.525 -1.841 0.648
H16 -0.101 -0.797 1.779
H17 -0.347 0.905 1.396
H18 0.031 -1.323 -0.663
H19 2.232 0.390 -2.352
H20 3.761 -0.255 -1.718
H21 2.453 -1.361 -2.129
H22 1.954 1.791 1.292
H23 3.403 1.713 0.298
H24 1.851 2.127 -0.455

Angles: C1–C2–C3 122°, C1–C2–C4 121°, C3–C2–C4 117°, C2–C4–C5 113°, C4–C5–C6 111°, C4–C5–P8 111°, C6–C5–P8 112°, C5–C6–N7 176°, C5–P8–C9 100°, C5–P8–C10 100°, C9–P8–C10 99°

C5 [C@@H]: H18, C6, P8 clockwise seen from C4

O=C(O)CCC(=O)OCCl:

atom x y z
O1 -2.153 -0.351 -0.669
C2 -2.097 0.676 -0.046
O3 -2.941 1.703 -0.251
C4 -1.114 0.973 1.051
C5 -0.068 -0.115 1.161
C6 0.808 -0.152 -0.059
O7 0.924 0.728 -0.866
O8 1.490 -1.326 -0.124
C9 2.398 -1.432 -1.188
Cl10 3.965 -0.702 -0.768
H11 -3.536 1.431 -0.961
H12 -0.659 1.941 0.848
H13 -1.673 1.071 1.982
H14 -0.521 -1.095 1.293
H15 0.584 0.062 2.018
H16 2.030 -0.921 -2.069
H17 2.565 -2.489 -1.351

Angles: O1–C2–O3 123°, O1–C2–C4 125°, O3–C2–C4 112°, C2–C4–C5 111°, C4–C5–C6 111°, C5–C6–O7 126°, C5–C6–O8 111°, O7–C6–O8 124°, C6–O8–C9 115°, O8–C9–Cl10 111°

Nc1ccc(/C=C/[SiH3])cc1:

atom x y z
N1 2.021 0.384 3.579
C2 1.345 0.171 2.379
C3 0.580 1.192 1.804
C4 -0.044 1.004 0.584
C5 0.068 -0.205 -0.112
C6 -0.578 -0.454 -1.402
C7 -1.367 0.386 -2.096
Si8 -2.117 -0.086 -3.717
C9 0.839 -1.214 0.471
C10 1.468 -1.038 1.693
H11 2.237 -0.451 4.094
H12 1.616 1.092 4.168
H13 0.482 2.137 2.321
H14 -0.630 1.813 0.170
H15 -0.381 -1.439 -1.817
H16 -1.567 1.370 -1.684
H17 -1.677 0.819 -4.800
H18 -1.704 -1.467 -4.042
H19 -3.593 -0.020 -3.662
H20 0.943 -2.160 -0.047
H21 2.063 -1.836 2.118

Angles: N1–C2–C3 120°, N1–C2–C10 121°, C3–C2–C10 119°, C2–C3–C4 121°, C3–C4–C5 121°, C4–C5–C6 123°, C4–C5–C9 117°, C6–C5–C9 119°, C5–C6–C7 127°, C6–C7–Si8 122°, C5–C9–C10 122°, C2–C10–C9 120°

C6=C7 E: C5 and Si8 on opposite sides

N#CC/C=C/C=C/C(=O)O:

atom x y z
N1 1.500 -3.764 0.357
C2 2.009 -2.742 0.536
C3 2.624 -1.434 0.755
C4 1.689 -0.288 0.502
C5 0.411 -0.400 0.120
C6 -0.429 0.758 -0.105
C7 -1.709 0.686 -0.494
C8 -2.483 1.922 -0.701
O9 -2.074 3.047 -0.546
O10 -3.744 1.656 -1.099
H11 3.499 -1.354 0.107
H12 2.997 -1.397 1.781
H13 2.116 0.696 0.651
H14 -0.027 -1.381 -0.032
H15 0.003 1.741 0.048
H16 -2.207 -0.257 -0.668
H17 -4.176 2.512 -1.211

Angles: N1–C2–C3 179°, C2–C3–C4 113°, C3–C4–C5 125°, C4–C5–C6 122°, C5–C6–C7 124°, C6–C7–C8 120°, C7–C8–O9 126°, C7–C8–O10 112°, O9–C8–O10 123°

C4=C5 E: C3 and C6 on opposite sides
C6=C7 E: C5 and C8 on opposite sides

C#C/C=C\O[C@@H](C=C)OC(F)(F)F:

atom x y z
C1 -2.510 2.736 -2.233
C2 -2.449 1.683 -1.646
C3 -2.409 0.439 -0.961
C4 -1.328 -0.026 -0.324
O5 -0.164 0.677 -0.310
C6 0.857 0.141 0.489
C7 0.442 0.012 1.923
C8 0.651 -1.060 2.680
O9 1.252 -1.145 0.020
C10 2.185 -1.159 -0.954
F11 3.337 -0.620 -0.546
F12 1.808 -0.495 -2.041
F13 2.405 -2.419 -1.280
H14 -2.554 3.663 -2.747
H15 -3.297 -0.174 -0.950
H16 -1.328 -0.980 0.185
H17 1.683 0.841 0.379
H18 -0.048 0.893 2.316
H19 1.139 -1.939 2.289
H20 0.329 -1.072 3.711

Angles: C1–C2–C3 179°, C2–C3–C4 124°, C3–C4–O5 121°, C4–O5–C6 116°, O5–C6–C7 112°, O5–C6–O9 111°, C7–C6–O9 108°, C6–C7–C8 125°, C6–O9–C10 116°, O9–C10–F11 112°, O9–C10–F12 113°, O9–C10–F13 108°, F11–C10–F12 107°, F11–C10–F13 108°, F12–C10–F13 109°

C6 [C@@H]: H17, C7, O9 clockwise seen from O5
C3=C4 Z: C2 and O5 on the same side